## Reaction enthalpies from bond strengths, calculated (isolated molecules, 298.15 K, bond dissociation enthalpies in kJ/mol, ±2 kJ/mol)

CP(C)C=CC=CC=O + hydrogen ([H][H]) → formaldehyde (C=O) + C=CC=CP(C)C
Broken: C-C in CP(C)C=CC=CC=O 413.2, H-H in hydrogen ([H][H]) 435.4
Formed: C-H in formaldehyde (C=O) 368.5, C-H in C=CC=CP(C)C 468.1
ΔH = 848.6 - 836.6 = 12.0 kJ/mol